## Geometry (computed, gas phase, Å, at the energy minimum)

27
C11H12ClNO2
C 1.6945 1.3903 -0.7497
H 3.5752 2.3523 -0.3181
C -0.9840 -0.1343 1.2409
O -2.2543 -2.3948 0.5795
H -4.0757 1.3760 1.8275
Cl 5.5414 0.3363 -0.6529
H -3.3009 0.1949 2.9136
C -0.4462 0.1520 -1.2655
H -0.8510 1.1648 -1.2270
C 3.0775 1.4378 -0.6039
H -0.7249 -0.2953 -2.2186
C 1.0547 0.2112 -1.1220
H 1.1069 2.2807 -0.5669
C 3.8191 0.2881 -0.8305
O -1.7536 2.1141 1.1157
H -2.6040 -3.1877 0.1672
C -3.3808 0.5444 1.8833
H -1.1533 -0.9404 1.9492
C -2.0223 0.9686 1.4032
C -1.0764 -0.6554 -0.1669
H 1.3344 -1.8571 -1.6187
C 1.8232 -0.9328 -1.3379
H -3.7322 -0.3006 1.2914
N -1.6723 -1.7310 -0.5182
H 0.0001 0.3068 1.3887
H 3.8010 -1.7863 -1.3668
C 3.2039 -0.9028 -1.1965

Structure: CC(=O)C/C(Cc1ccc(Cl)cc1)=N\O

16
C4H8N2O2
O 0.8748 -0.2434 -2.1243
H -1.6958 -1.5221 0.9348
C -0.7636 0.5727 -0.1805
N 0.0911 -1.2908 -1.5738
H 1.3295 -0.6996 -2.8343
H -1.8070 0.8204 0.0059
H -1.3292 -2.6965 -0.2088
C -0.6897 -0.8493 -0.6591
H -0.3397 1.2364 -0.9259
H 1.9413 0.7948 0.3157
C -0.0108 0.6524 1.1406
H 1.2632 2.3243 0.8369
H 1.8440 1.1705 2.0664
C 1.3551 1.2703 1.1029
O -0.5011 0.1892 2.1480
N -1.5620 -1.7295 -0.0445

Structure: CC(=O)C/C(N)=N\O

15
C4H7NO2S
C -0.4061 -0.5665 -0.9803
H 0.6518 1.7921 -0.0066
O -2.1309 -0.3192 0.3942
S 0.4254 -0.4258 -2.5206
H -0.2920 1.2724 1.3775
H 1.0811 -1.8972 -0.2093
C 1.2933 -0.0545 0.8321
O 2.3820 -0.3619 1.2562
H -3.0466 -0.0569 0.2768
H -0.5936 0.1735 -3.1483
H 1.3618 1.9214 1.6198
C 0.7204 1.3265 0.9780
H -0.2454 -1.5169 0.9017
N -1.6236 -0.1807 -0.9151
C 0.4225 -1.1063 0.1439

Structure: CC(=O)C/C(S)=N\O

20
C6H9NO4
N 1.0274 0.8204 0.4199
O 1.8156 1.9717 0.5909
C 0.5273 -1.8151 -2.3465
O -1.6379 1.7692 2.5542
H -1.0712 -2.3075 0.0520
C -0.4272 -1.4251 0.0007
H 1.5617 -1.6215 -2.0600
H 0.7185 3.1213 1.2982
H 0.3489 -2.8813 -2.2071
H -1.1603 -0.7315 1.9108
H 2.5492 1.8192 -0.0079
C -0.0965 0.8598 1.0284
O -0.0810 3.1740 1.8430
H 0.3764 -1.5401 -3.3854
C -0.9829 -0.3457 0.9071
H 0.5661 -1.7463 0.3145
O -1.0417 -0.0862 -1.8757
C -0.6652 1.9777 1.8826
C -0.3777 -1.0075 -1.4563
H -1.9495 -0.0053 0.5366

Structure: CC(=O)CC/C(=N/O)C(=O)O

20
C6H9NO4
C 1.6071 0.8465 -1.2062
H 3.0741 1.7819 0.0376
H 3.5791 1.5354 -1.6519
C 3.0390 1.1040 -0.8155
C -0.6914 -0.0256 -0.6392
N -2.2916 -0.0366 1.2578
H -2.7039 -1.8739 2.0076
H 1.1917 -0.7057 0.1880
H -2.9390 1.6347 1.7302
C -1.5211 -0.6418 0.4341
C -1.4435 -2.1273 0.6496
O -2.2246 -2.6196 1.6159
H -1.1436 0.9069 -0.9647
O 1.1785 1.1187 -2.3047
C 0.7273 0.2274 -0.1404
O -0.7121 -2.8200 -0.0030
O -2.3075 1.3356 1.0709
H 0.7234 0.8943 0.7260
H 3.5132 0.1724 -0.5065
H -0.6551 -0.7072 -1.4856

Structure: CC(=O)CC/C(=N\O)C(=O)O

23
C7H11NO4
C -0.5097 0.7165 1.7503
H 0.6950 -0.7675 2.7403
N -2.6194 0.6571 0.6048
C 0.3020 1.0076 -2.6762
H -0.3262 -1.4298 1.4799
H 3.0445 -1.7753 -0.0272
H -0.3032 1.8230 -3.0631
H 2.1497 -2.5398 1.3182
O -3.2406 0.8344 -0.6322
H 1.2535 1.4181 -2.3398
C 0.3031 -0.5773 1.7363
O -0.7666 1.3331 -0.6149
O -0.5072 -0.7952 -1.2954
O 1.9814 0.4856 0.4105
H 0.1668 1.5684 1.8135
C 1.5060 -0.5542 0.8150
C -0.3651 0.3799 -1.4983
C 2.0736 -1.8947 0.4432
H 0.4724 0.2559 -3.4381
H 1.3813 -2.3661 -0.2560
H -1.1678 0.7216 2.6158
C -1.3697 0.8789 0.5424
H -4.1536 0.6198 -0.4289

Structure: CC(=O)CC/C(=N/O)OC(C)=O